A relaxed molecule: calculated positions (Å); atoms in the order of the SMILES, hydrogens last

atom x y z
C1 2.289 -1.805 -1.436
C2 0.975 -2.010 -1.405
C3 -0.001 -1.211 -0.590
O4 -1.053 -0.857 -1.512
C5 -2.210 -0.435 -0.998
C6 -2.504 -0.258 0.296
N7 -3.833 0.186 0.643
O8 -4.052 0.324 1.841
O9 -4.649 0.398 -0.245
C10 0.590 0.004 0.072
C11 0.985 -0.055 1.406
C12 1.575 1.042 2.024
C13 1.750 2.195 1.282
F14 2.312 3.262 1.867
C15 1.364 2.289 -0.044
C16 0.786 1.180 -0.648
H17 2.753 -1.008 -0.872
H18 2.929 -2.439 -2.031
H19 0.529 -2.813 -1.979
H20 -0.441 -1.863 0.173
H21 -2.953 -0.236 -1.754
H22 -1.863 -0.379 1.148
H23 0.833 -0.966 1.972
H24 1.886 1.015 3.058
H25 1.518 3.212 -0.582
H26 0.481 1.229 -1.684

Bonds of each atom but hydrogen, with their lengths:
C1: C2 1.330, H17 1.081, H18 1.080
C2: C1 1.330, C3 1.502, H19 1.083
C3: C2 1.502, O4 1.443, C10 1.505, H20 1.096
O4: C3 1.443, C5 1.335
C5: O4 1.335, C6 1.339, H21 1.079
C6: C5 1.339, N7 1.444, H22 1.073
N7: C6 1.444, O8 1.226, O9 1.224
O8: N7 1.226
O9: N7 1.224
C10: C3 1.505, C11 1.393, C16 1.393
C11: C10 1.393, C12 1.390, H23 1.083
C12: C11 1.390, C13 1.382, H24 1.080
C13: C12 1.382, F14 1.340, C15 1.384
F14: C13 1.340
C15: C13 1.384, C16 1.389, H25 1.079
C16: C10 1.393, C15 1.389, H26 1.081

Double bonds: C1=C2, C5=C6, N7=O8
Aromatic bonds: C10:C11, C10:C16, C11:C12, C12:C13, C13:C15, C15:C16

SMILES: C=C[C@H](O/C=C/[N+](=O)[O-])c1ccc(F)cc1